Tautomers, calculated (gas phase, 298.15 K, machine-learned potential, ±0.7 kcal/mol):

tautomer A: tautomer B; ΔH (A to B) (kcal/mol); ΔG (A to B) (kcal/mol)
O=CC(O)ON=Cc1ccc(C(F)(F)F)cc1: O=C(CO)ON=Cc1ccc(C(F)(F)F)cc1; -12.0; -12.0
OC=C(O)ON=Cc1ccc(C(F)(F)F)cc1: O=C(CO)ON=Cc1ccc(C(F)(F)F)cc1; -24.1; -23.9
C#Cc1cc(CC)[nH]n1: C#Cc1cc(CC)n[nH]1; -1.1; -1.1
CC(C)(C)c1cccc(N=C(O)CF)c1: CC(C)(C)c1cccc(NC(=O)CF)c1; -15.1; -14.9
CC(C)(C)c1cccc(NC(O)=CF)c1: CC(C)(C)c1cccc(NC(=O)CF)c1; -27.9; -27.7
COC(=O)C1C=CC=C2C=CC(=S)N=C21: COC(=O)c1cccc2ccc(S)nc12; -35.8; -35.7
COC(=O)c1cccc2ccc(=S)[nH]c12: COC(=O)c1cccc2ccc(S)nc12; 9.2; 8.3
CC(=O)OC1CC(S(C)(=O)=O)CC=C1O: CC(=O)OC1CC(S(C)(=O)=O)CCC1=O; -6.0; -6.3
C=C(O)OC1=C(O)CCC(S(C)(=O)=O)C1: CC(=O)OC1CC(S(C)(=O)=O)CCC1=O; -32.0; -32.3
C=C(O)OC1CC(S(C)(=O)=O)CCC1=O: CC(=O)OC1CC(S(C)(=O)=O)CCC1=O; -26.5; -27.4
CC(=O)OC1=C(O)CCC(S(C)(=O)=O)C1: CC(=O)OC1CC(S(C)(=O)=O)CCC1=O; -7.7; -7.5
CS(=O)(=O)c1cc(C2CC2)[nH]n1: CS(=O)(=O)c1cc(C2CC2)n[nH]1; -0.8; -0.7
CC1=CNC(=CCO)O1: Cc1cnc(CCO)o1; -26.8; -25.8
NC(O)=C1CCN(c2ccccc2)C(=O)C1: NC(=O)C1CCN(c2ccccc2)C(=O)C1; -22.9; -22.7
N=C(O)C1CCN(c2ccccc2)C(=O)C1: NC(=O)C1CCN(c2ccccc2)C(=O)C1; -12.2; -12.1
N=C(O)C1C=C(O)N(c2ccccc2)CC1: NC(=O)C1CCN(c2ccccc2)C(=O)C1; -29.6; -29.9
NC(=O)C1C=C(O)N(c2ccccc2)CC1: NC(=O)C1CCN(c2ccccc2)C(=O)C1; -18.4; -18.1
CC(=O)CC=CC(O)=CC(C)C: CC(=O)CC=CC(=O)CC(C)C; -9.8; -9.6
C=C(O)C=CCC(=O)CC(C)C: CC(=O)CC=CC(=O)CC(C)C; -10.1; -11.1
C=C(O)CC=CC(=O)CC(C)C: CC(=O)CC=CC(=O)CC(C)C; -11.6; -12.4
C=C(O)CC=CC(O)=CC(C)C: CC(=O)CC=CC(=O)CC(C)C; -21.5; -22.1
NC(O)=C1CC1C=Cc1ccc(Cl)cc1: NC(=O)C1CC1C=Cc1ccc(Cl)cc1; -35.1; -34.9
N=C(O)C1CC1C=Cc1ccc(Cl)cc1: NC(=O)C1CC1C=Cc1ccc(Cl)cc1; -15.0; -15.5
C=C(O)Oc1cnc(CO)nc1: CC(=O)Oc1cnc(CO)nc1; -26.0; -26.6
C=C(O)Nc1nc(=O)cc[nH]1: CC(=O)Nc1nccc(O)n1; -28.0; -27.7
CC(=O)N=C1N=CCC(=O)N1: CC(=O)Nc1nccc(O)n1; -18.2; -17.3
CC(=O)N=c1[nH]ccc(=O)[nH]1: CC(=O)Nc1nccc(O)n1; 0.9; 1.1
C=C(O)Nc1nccc(=O)[nH]1: CC(=O)Nc1nccc(O)n1; -20.3; -20.3